Bond dissociation enthalpy by substituent (computed, gas phase, 298.15 K, ±2 kJ/mol)

substituent      molecule              product                      bond dissociation enthalpy (kJ/mol)
benzyl           CC(C)CC(O)CCc1ccccc1  CC(C)C[CH]CCc1ccccc1 + [OH]  396.0
isopropyl        CC(C)CC(O)CC(C)C      CC(C)C[CH]CC(C)C + [OH]      396.8
trifluoromethyl  CC(C)CC(O)CC(F)(F)F   CC(C)C[CH]CC(F)(F)F + [OH]   396.9
H                CC(C)CC(C)O           C[CH]CC(C)C + [OH]           398.1
methyl           CCC(O)CC(C)C          CC[CH]CC(C)C + [OH]          399.2
chloro           CC(C)CC(O)CCl         CC(C)C[CH]CCl + [OH]         399.7
methylthio       CSCC(O)CC(C)C         CSC[CH]CC(C)C + [OH]         403.7
cyano            CC(C)CC(O)CC#N        CC(C)C[CH]CC#N + [OH]        403.9
phenyl           CC(C)CC(O)Cc1ccccc1   CC(C)C[CH]Cc1ccccc1 + [OH]   405.1
dimethylamino    CC(C)CC(O)CN(C)C      CC(C)C[CH]CN(C)C + [OH]      407.6
ethynyl          C#CCC(O)CC(C)C        C#CC[CH]CC(C)C + [OH]        408.9
methoxy          COCC(O)CC(C)C         COC[CH]CC(C)C + [OH]         409.0